# Enthalpies of isomers, computed (gas phase, 298.15 K)

## C11H15F3N4 (±0.012 eV)

isomer: relative enthalpy (eV)
C[C@@H](n1ccc(/N=C\[C@@H]2CCNC2)n1)C(F)(F)F: 0.085
C[C@@H](n1ccc(/N=C\[C@H]2CCNC2)n1)C(F)(F)F: 0.051
C[C@@H](n1ccc(/N=C/[C@@H]2CCNC2)n1)C(F)(F)F: 0.002
C[C@@H](n1ccc(/N=C/[C@H]2CCNC2)n1)C(F)(F)F: 0.000

## C12H23N (±0.01 eV)

CC(C)[C@@H]1CC[C@H]2CCNC[C@H]2C1: 0.382
CC(C)[C@@H]1CC[C@@H]2CCNC[C@@H]2C1: 0.357
CC(C)[C@@H]1CC[C@@H]2CCNC[C@H]2C1: 0.087
CC(C)[C@@H]1CC[C@H]2CCNC[C@@H]2C1: 0.000

## C11H12BN5O5 (±0.014 eV)

O=[N+]([O-])c1cnn(CCc2cc(B(O)O)ccc2/C=N\O)n1: 0.192
O=[N+]([O-])c1cnn(CCc2cc(B(O)O)ccc2/C=N/O)n1: 0.000

## C16H20N4O3S (±0.015 eV)

O=C(N[C@@H](CO)[C@@H]1CN[C@@H](SCc2conn2)C1)c1ccccc1: 0.051
O=C(N[C@@H](CO)[C@H]1CN[C@@H](SCc2conn2)C1)c1ccccc1: 0.040
O=C(N[C@@H](CO)[C@@H]1CN[C@H](SCc2conn2)C1)c1ccccc1: 0.008
O=C(N[C@@H](CO)[C@H]1CN[C@H](SCc2conn2)C1)c1ccccc1: 0.000

## C6H7F3O2 (±0.009 eV)

COCC(=O)/C=C\C(F)(F)F: 0.209
COCC(=O)/C=C/C(F)(F)F: 0.000

## C12H10F2O (±0.03 eV)

C=C/C=C(/C(=O)CF)c1ccc(F)cc1: 0.181
C=C/C=C(\CF)C(=O)c1ccc(F)cc1: 0.090
C=C/C=C(/C(=O)C(F)F)c1ccccc1: 0.000

## C8H12F3N (±0.02 eV)

CN(C)/C(=C/C(F)(F)F)C1CC1: 1.503
C=C[C@@H](N)C[C@H](C=C)C(F)(F)F: 0.890
CN(C)C1=CCC[C@@H]1C(F)(F)F: 0.395
CC(C)(C)/C=C/C=N/C(F)(F)F: 0.361
NC[C@@H]1CCC=C[C@H]1C(F)(F)F: 0.000

## C7H11ClN2O (±0.009 eV)

C=C[C@@H](N/C=C/CCl)C(N)=O: 0.027
C=C[C@@H](N/C=C\CCl)C(N)=O: 0.000